Computed positions (pm), a relaxed molecule. Atoms in the order of the SMILES, hydrogens last

## CC(=O)C[C@H](C)OC(=O)CC1CC1

Bonds of each atom but hydrogen, with their lengths:
C1: C2 150.7, H14 109.1, H15 108.5, H16 109.0
C2: C1 150.7, O3 121.1, C4 151.4
O3: C2 121.1
C4: C2 151.4, C5 151.7, H17 109.3, H18 109.2
C5: C4 151.7, C6 151.0, O7 144.7, H19 108.7
C6: C5 151.0, H20 108.7, H21 108.9, H22 108.9
O7: C5 144.7, C8 134.5
C8: O7 134.5, O9 120.5, C10 150.8
O9: C8 120.5
C10: C8 150.8, C11 150.0, H23 109.3, H24 109.0
C11: C10 150.0, C12 150.0, C13 150.0, H25 108.1
C12: C11 150.0, C13 150.6, H26 107.8, H27 108.0
C13: C11 150.0, C12 150.6, H28 108.1, H29 107.8

Double bonds: C2=O3, C8=O9

C1: at (-23.9, 264.8, 344.5)
C2: at (-96.5, 146.2, 286.5)
O3: at (-209.0, 116.9, 320.4)
C4: at (-20.5, 66.5, 182.6)
C5: at (-92.4, -59.5, 138.3)
C6: at (-93.8, -167.3, 244.0)
O7: at (-22.3, -116.0, 25.0)
C8: at (-45.0, -57.7, -94.1)
O9: at (-115.6, 38.8, -109.3)
C10: at (27.0, -131.1, -204.4)
C11: at (40.3, -48.9, -329.2)
C12: at (150.0, -82.2, -426.0)
C13: at (157.9, 43.2, -342.9)
H14: at (59.1, 229.6, 406.0)
H15: at (-91.9, 323.4, 405.5)
H16: at (18.5, 326.4, 265.2)
H17: at (78.8, 42.3, 221.4)
H18: at (-5.6, 132.3, 96.7)
H19: at (-193.3, -34.1, 107.0)
H20: at (-146.4, -131.5, 332.1)
H21: at (8.0, -194.5, 271.6)
H22: at (-144.3, -256.3, 206.8)
H23: at (-29.2, -222.9, -223.4)
H24: at (124.7, -162.1, -167.4)
H25: at (-52.9, -13.7, -371.1)
H26: at (130.0, -71.8, -531.4)
H27: at (216.3, -163.5, -400.2)
H28: at (229.3, 44.9, -261.7)
H29: at (143.0, 137.9, -392.2)